# Conformers (computed, gas phase, atoms numbered as in the SMILES, hydrogens last, from a machine-learned potential, ±0.4 kJ/mol)

## O=C(COC(F)(F)F)/N=C\c1ccncc1

conformer: shape | relative energy (kJ/mol)
1: O1-C2-C3-O4 156°; C2-C3-O4-C5 172°; C3-O4-C5-F6 59°; O1-C2-N9-C10 -98°; N9-C10-C11-C12 25° | 0.0
2: O1-C2-C3-O4 -170°; C2-C3-O4-C5 151°; C3-O4-C5-F6 57°; O1-C2-N9-C10 106°; N9-C10-C11-C12 150° | 0.2
3: O1-C2-C3-O4 155°; C2-C3-O4-C5 120°; C3-O4-C5-F6 -178°; O1-C2-N9-C10 -101°; N9-C10-C11-C12 -154° | 1.3

## C[Si](C)(CCl)[C@H]1Cc2nc[nH]c2O1

1: C1-Si2-C4-Cl5 56°; C1-Si2-C6-C7 61° | 0.0
2: C1-Si2-C4-Cl5 -63°; C1-Si2-C6-C7 64° | 0.5
3: C1-Si2-C4-Cl5 61°; C1-Si2-C6-C7 58° | 0.9
4: C1-Si2-C4-Cl5 -170°; C1-Si2-C6-C7 175° | 4.0
5: C1-Si2-C4-Cl5 -50°; C1-Si2-C6-C7 -67° | 8.0

## NNc1c(Br)cc(C(=O)O)cc1S(N)(=O)=O

1: H17-N1-N2-C3 -77°; N1-N2-C3-C4 -96°; C6-C7-C8-O9 -1°; C7-C8-O10-H21 -180°; C11-C12-S13-N14 -124°; hydrogen bond N1-H···O15 2.06 Å | 0.0
2: H17-N1-N2-C3 -77°; N1-N2-C3-C4 -96°; C6-C7-C8-O9 180°; C7-C8-O10-H21 180°; C11-C12-S13-N14 -124°; hydrogen bond N1-H···O16 2.06 Å | 1.7
3: H17-N1-N2-C3 -123°; N1-N2-C3-C4 -146°; C6-C7-C8-O9 1°; C7-C8-O10-H21 180°; C11-C12-S13-N14 101° | 5.7
4: H17-N1-N2-C3 -84°; N1-N2-C3-C4 64°; C6-C7-C8-O9 -1°; C7-C8-O10-H21 -180°; C11-C12-S13-N14 -114°; hydrogen bond N2-H···O16 2.08 Å | 8.4
5: H17-N1-N2-C3 -38°; N1-N2-C3-C4 -67°; C6-C7-C8-O9 -180°; C7-C8-O10-H21 180°; C11-C12-S13-N14 -9°; hydrogen bond N2-H···O15 2.17 Å | 15.0

## N#CC/C=C\[C@H]1C[C@H]1c1cccs1

1: C2-C3-C4-C5 62°; C4-C5-C6-C7 171°; C7-C8-C9-C10 151° | 0.0
2: C2-C3-C4-C5 -100°; C4-C5-C6-C7 43°; C7-C8-C9-C10 -7° | 2.4
3: C2-C3-C4-C5 -118°; C4-C5-C6-C7 -167°; C7-C8-C9-C10 -23° | 2.8
4: C2-C3-C4-C5 -107°; C4-C5-C6-C7 53°; C7-C8-C9-C10 174° | 5.8
5: C2-C3-C4-C5 115°; C4-C5-C6-C7 72°; C7-C8-C9-C10 -21° | 6.1

## C(=N/[C@]12CCSC[C@H]1OC[C@@H]1CNCC[C@@H]12)/C1CCCCC1

1: C1-N2-C3-C4 156°; N2-C1-C17-C18 128° | 0.0
2: C1-N2-C3-C4 -55°; N2-C1-C17-C18 -118° | 9.9
3: C1-N2-C3-C4 -31°; N2-C1-C17-C18 -130° | 23.6
4: C1-N2-C3-C4 -20°; N2-C1-C17-C18 -127° | 25.9

## C(=N/[C@]12CCSC[C@@H]1OC[C@@H]1CNCC[C@@H]12)/C1CCCCC1

1: C1-N2-C3-C4 149°; N2-C1-C17-C18 119° | 0.0
2: C1-N2-C3-C4 168°; N2-C1-C17-C18 131° | 2.1
3: C1-N2-C3-C4 -38°; N2-C1-C17-C18 160° | 2.4
4: C1-N2-C3-C4 -56°; N2-C1-C17-C18 -132° | 21.2
5: C1-N2-C3-C4 -35°; N2-C1-C17-C18 -127° | 33.4